Relaxed molecules, computed positions (Å). Atoms in the order of the SMILES, hydrogens last

27
C13H13N
C 0.158 0.585 -5.892
C 0.396 1.128 -4.844
C 0.662 1.798 -3.569
C -0.603 2.276 -2.912
C -1.048 1.917 -1.697
C -0.421 0.988 -0.780
C -0.939 0.712 0.431
C -0.404 -0.206 1.431
C -1.076 -0.361 2.646
C -0.614 -1.221 3.633
C 0.548 -1.963 3.431
N 1.056 -2.786 4.436
C 1.233 -1.815 2.220
C 0.765 -0.956 1.243
H -0.047 0.102 -6.815
H 1.214 1.122 -2.919
H 1.316 2.653 -3.759
H -1.194 2.972 -3.493
H -1.977 2.359 -1.353
H 0.494 0.499 -1.092
H -1.857 1.220 0.713
H -1.982 0.204 2.820
H -1.155 -1.314 4.565
H 0.365 -3.130 5.081
H 1.651 -3.527 4.106
H 2.141 -2.380 2.050
H 1.319 -0.872 0.318

Bonds of each atom but hydrogen, with their lengths:
C1: C2 1.204, H15 1.062
C2: C1 1.204, C3 1.465
C3: C2 1.465, C4 1.503, H16 1.088, H17 1.093
C4: C3 1.503, C5 1.343, H18 1.082
C5: C4 1.343, C6 1.448, H19 1.085
C6: C5 1.448, C7 1.346, H20 1.083
C7: C6 1.346, C8 1.459, H21 1.086
C8: C7 1.459, C9 1.397, C14 1.402
C9: C8 1.397, C10 1.388, H22 1.082
C10: C9 1.388, C11 1.393, H23 1.082
C11: C10 1.393, N12 1.395, C13 1.399
N12: C11 1.395, H24 1.006, H25 1.006
C13: C11 1.399, C14 1.383, H26 1.083
C14: C8 1.402, C13 1.383, H27 1.081

Double bonds: C4=C5, C6=C7
Triple bond: C1#C2
Aromatic bonds: C8:C9, C8:C14, C9:C10, C10:C11, C11:C13, C13:C14

C4=C5 Z: C3 and C6 on the same side
C6=C7 E: C5 and C8 on opposite sides

SMILES: C#CC/C=C\C=C\c1ccc(N)cc1

---

19
C6H11FO
C -1.086 1.787 1.723
O -1.023 1.409 0.368
C -0.582 0.079 0.199
C 0.893 -0.158 0.548
C 1.265 -1.335 -0.349
C 0.603 -0.979 -1.668
F 1.417 -0.051 -2.326
C -0.709 -0.303 -1.284
H -1.481 2.799 1.756
H -1.750 1.123 2.286
H -0.100 1.775 2.196
H -1.209 -0.579 0.815
H 1.462 0.727 0.258
H 1.063 -0.352 1.605
H 0.822 -2.259 0.030
H 2.335 -1.493 -0.466
H 0.485 -1.819 -2.350
H -1.558 -0.962 -1.457
H -0.851 0.595 -1.882

Bonds of each atom but hydrogen, with their lengths:
C1: O2 1.408, H9 1.087, H10 1.095, H11 1.094
O2: C1 1.408, C3 1.411
C3: O2 1.411, C4 1.534, C8 1.537, H12 1.098
C4: C3 1.534, C5 1.526, H13 1.091, H14 1.088
C5: C4 1.526, C6 1.518, H15 1.093, H16 1.088
C6: C5 1.518, F7 1.399, C8 1.525, H17 1.088
F7: C6 1.399
C8: C3 1.537, C6 1.525, H18 1.089, H19 1.088

C6 [C@H]: H17, F7, C8 anticlockwise seen from C5

SMILES: CO[C@@H]1CC[C@H](F)C1